## Vibrations, calculated (isolated molecules, harmonic)

### C[C@@](N)(NS(=O)(=O)c1cccnn1)[Si](C)(C)[C@@]12CC[C@@H]1NCS2, C13H23N5O2S2Si

Frequencies (harmonic, cm-1): 20, 29, 46, 60, 64, 78, 88, 112, 122, 134, 143, 157, 168, 177, 182, 188, 208, 232, 238, 252, 267, 283, 289, 296, 306, 322, 348, 351, 366, 374, 405, 430, 458, 475, 490, 497, 506, 572, 581, 605, 636, 666, 674, 694, 717, 731, 750, 754, 761, 785, 787, 802, 824, 832, 842, 857, 867, 877, 897, 929, 965, 967, 975, 977, 994, 1011, 1020, 1030, 1059, 1068, 1082, 1096, 1097, 1128, 1138, 1151, 1174, 1176, 1189, 1208, 1213, 1229, 1234, 1242, 1267, 1272, 1278, 1289, 1296, 1306, 1374, 1382, 1405, 1413, 1436, 1456, 1456, 1461, 1464, 1470, 1478, 1488, 1502, 1508, 1511, 1540, 1599, 1610, 1649, 3026, 3029, 3033, 3050, 3069, 3070, 3096, 3103, 3105, 3108, 3109, 3116, 3127, 3129, 3130, 3152, 3199, 3214, 3228, 3459, 3476, 3552, 3554
Zero-point energy: 231.7 kcal/mol
Entropy at 298.15 K (vibrations below 60 cm^-1 counted as 60): 695.3 J/(mol K)
Rotational constants (GHz): 0.309, 0.202, 0.157

### C[C@@](N)(NS(=O)(=O)c1cccnn1)[Si](C)(C)[C@]12CC[C@H]1NCS2, C13H23N5O2S2Si

Frequencies (harmonic, cm-1): 17, 29, 39, 50, 65, 82, 85, 122, 131, 138, 146, 164, 166, 180, 187, 192, 218, 228, 254, 272, 273, 290, 304, 317, 325, 334, 360, 367, 373, 398, 425, 443, 449, 481, 493, 508, 573, 598, 605, 634, 659, 661, 668, 698, 717, 740, 752, 760, 766, 771, 796, 802, 817, 819, 825, 836, 860, 888, 947, 957, 964, 968, 971, 985, 1018, 1020, 1020, 1029, 1050, 1065, 1075, 1094, 1096, 1125, 1136, 1159, 1172, 1174, 1192, 1199, 1202, 1221, 1227, 1237, 1263, 1270, 1287, 1293, 1303, 1325, 1381, 1384, 1411, 1414, 1425, 1454, 1455, 1457, 1464, 1475, 1478, 1496, 1500, 1506, 1523, 1539, 1596, 1610, 1664, 3023, 3028, 3028, 3043, 3061, 3071, 3077, 3108, 3110, 3114, 3118, 3122, 3122, 3123, 3130, 3136, 3196, 3211, 3214, 3225, 3468, 3531, 3560
Zero-point energy: 231.9 kcal/mol
Entropy at 298.15 K (vibrations below 60 cm^-1 counted as 60): 686.8 J/(mol K)
Rotational constants (GHz): 0.336, 0.170, 0.165

### C[C@@](N)(Nc1cnsn1)[C@H]1[C@@H](S(C)(=O)=O)[C@@H](S)[C@@H]1S(N)(=O)=O, C9H17N5O4S4

Frequencies (harmonic, cm-1): 25, 37, 49, 54, 66, 96, 105, 132, 143, 149, 168, 170, 183, 195, 210, 232, 234, 245, 265, 278, 286, 319, 331, 354, 356, 362, 380, 397, 426, 446, 473, 476, 494, 512, 522, 545, 563, 573, 594, 626, 648, 685, 694, 707, 735, 758, 786, 808, 845, 868, 876, 889, 902, 925, 945, 962, 971, 984, 991, 999, 1015, 1049, 1061, 1083, 1094, 1106, 1139, 1161, 1178, 1190, 1200, 1211, 1215, 1252, 1272, 1286, 1325, 1337, 1341, 1352, 1358, 1369, 1402, 1406, 1422, 1440, 1456, 1470, 1498, 1511, 1572, 1583, 1588, 1670, 2697, 3056, 3056, 3072, 3082, 3091, 3122, 3137, 3155, 3164, 3175, 3215, 3492, 3543, 3579, 3579, 3662
Zero-point energy: 183.8 kcal/mol
Entropy at 298.15 K (vibrations below 60 cm^-1 counted as 60): 661.4 J/(mol K)
Rotational constants (GHz): 0.280, 0.179, 0.142

### C[C@@](N)(O)C[C@@H]1CNCC[C@H]1C(F)(F)F, C9H17F3N2O

Frequencies (harmonic, cm-1): 38, 54, 67, 84, 127, 190, 201, 203, 242, 257, 263, 280, 328, 334, 362, 381, 413, 428, 432, 465, 502, 515, 552, 567, 585, 607, 701, 783, 791, 823, 855, 864, 889, 910, 957, 968, 985, 992, 1015, 1031, 1075, 1095, 1112, 1117, 1152, 1161, 1171, 1185, 1217, 1227, 1248, 1277, 1285, 1311, 1321, 1329, 1347, 1366, 1376, 1382, 1387, 1402, 1409, 1420, 1426, 1483, 1490, 1494, 1500, 1500, 1503, 1506, 1652, 3008, 3025, 3027, 3030, 3038, 3046, 3055, 3094, 3100, 3115, 3123, 3130, 3150, 3501, 3512, 3596, 3811
Zero-point energy: 170.6 kcal/mol
Entropy at 298.15 K (vibrations below 60 cm^-1 counted as 60): 509.8 J/(mol K)
Rotational constants (GHz): 0.737, 0.485, 0.335

### C[C@@](N)(O)C[C@H]1CNCC[C@H]1C(F)(F)F, C9H17F3N2O

Frequencies (harmonic, cm-1): 36, 59, 67, 112, 147, 164, 190, 206, 234, 246, 268, 296, 310, 347, 363, 395, 400, 427, 442, 495, 503, 530, 546, 566, 589, 663, 709, 786, 812, 844, 871, 873, 909, 912, 935, 962, 975, 995, 1024, 1037, 1049, 1084, 1109, 1128, 1147, 1172, 1174, 1188, 1196, 1217, 1257, 1280, 1294, 1305, 1312, 1333, 1346, 1354, 1360, 1372, 1396, 1413, 1423, 1429, 1437, 1485, 1493, 1496, 1500, 1504, 1510, 1518, 1658, 2931, 2934, 3027, 3040, 3056, 3060, 3067, 3090, 3109, 3116, 3119, 3120, 3141, 3506, 3551, 3593, 3812
Zero-point energy: 170.8 kcal/mol
Entropy at 298.15 K (vibrations below 60 cm^-1 counted as 60): 506.4 J/(mol K)
Rotational constants (GHz): 0.728, 0.498, 0.352

### C[C@@](N)(c1cccnc1)[C@@H](N)NC(=O)[C@@H]1CN[C@@H](C(F)(F)F)C1, C14H20F3N5O

Frequencies (harmonic, cm-1): 18, 26, 32, 46, 58, 69, 94, 100, 114, 133, 175, 219, 233, 243, 248, 259, 267, 287, 293, 318, 344, 351, 376, 402, 407, 418, 438, 456, 474, 523, 532, 581, 586, 596, 624, 642, 663, 690, 702, 730, 756, 764, 790, 813, 821, 852, 864, 902, 918, 938, 940, 952, 969, 974, 978, 995, 1004, 1006, 1041, 1051, 1060, 1078, 1102, 1108, 1122, 1140, 1146, 1162, 1167, 1177, 1200, 1214, 1221, 1230, 1239, 1254, 1259, 1277, 1289, 1297, 1315, 1333, 1343, 1353, 1366, 1376, 1385, 1407, 1409, 1438, 1452, 1459, 1489, 1504, 1511, 1516, 1529, 1557, 1617, 1638, 1647, 1677, 1729, 3029, 3039, 3068, 3086, 3087, 3095, 3116, 3125, 3135, 3138, 3174, 3187, 3197, 3208, 3482, 3486, 3500, 3557, 3561, 3580
Zero-point energy: 221.2 kcal/mol
Entropy at 298.15 K (vibrations below 60 cm^-1 counted as 60): 636.3 J/(mol K)
Rotational constants (GHz): 0.400, 0.174, 0.152